# Enthalpies of isomers, computed (isolated molecules, 298.15 K)

## C8H9FO2 (±0.2 kcal/mol)

isomer                         ΔH relative to the lowest isomer listed (kcal/mol)
O=C(O)[C@H]1C=C[C@@H](CF)C=C1  0.0
O=C(O)[C@H]1C=C[C@H](CF)C=C1   0.1

## C11H8N6O5S (±1 kcal/mol)

isomer                                        ΔH relative to the lowest isomer listed (kcal/mol)
C#CNS(=O)(=O)c1nnn(CC(=O)Oc2ccnc(C=O)c2)n1    0.0
CC(=O)[C@@H](NC(=O)c1cocc1NOC#N)C(=O)c1nnns1  4.1

## C15H11N3O (±0.8 kcal/mol)

isomer                          ΔH relative to the lowest isomer listed (kcal/mol)
O=C(Nc1ccncn1)c1ccc2ccccc2c1    0.0
O=C(Nc1ccc2ccccc2n1)c1cccnc1    3.3
O=C(Nc1ccccn1)c1cccc2ncccc12    4.4
O=C(Nc1cccc2cccnc12)c1cccnc1    5.0
Oc1cccc(/C=N/c2cccc3ncncc23)c1  25.0